Heats of reaction, calculated (gas phase, 298.15 K, ±0.8 kcal/mol)

reaction: heat of reaction (kcal/mol)
OCC1CCCC(C(F)(F)F)N1 + ClCl → OCC1CCCC(Cl)(C(F)(F)F)N1 + Cl: -32.2
OCC1CCCC(Cc2ccccc2)N1 + ClCl → OCC1CCCC(Cc2ccccc2Cl)N1 + Cl: -28.8
OCC1CCCC(S)N1 → C=C1CCCC(S)N1 + O: 4.3